A relaxed molecule: computed positions (Å); atoms in the order of the SMILES, hydrogens last

atom,x (Å),y (Å),z (Å)
C1,0.901,1.259,1.062
C2,0.005,0.669,-0.024
C3,0.409,1.294,-1.357
C4,-1.449,0.988,0.321
N5,0.200,-0.816,-0.081
C6,0.797,-1.500,1.013
F7,-0.079,-1.571,2.098
C8,-0.521,-1.534,-0.998
O9,-1.228,-1.074,-1.864
O10,-0.350,-2.872,-0.864
H11,0.660,0.874,2.050
H12,0.739,2.335,1.071
H13,1.957,1.088,0.852
H14,1.441,1.037,-1.594
H15,0.336,2.378,-1.275
H16,-0.233,0.962,-2.165
H17,-2.123,0.602,-0.438
H18,-1.577,2.068,0.380
H19,-1.709,0.554,1.285
H20,1.042,-2.514,0.728
H21,1.675,-0.972,1.360
H22,-0.893,-3.252,-1.562

Bonds of each atom but hydrogen, with their lengths:
C1: C2 1.527, H11 1.087, H12 1.088, H13 1.090
C2: C1 1.527, C3 1.527, C4 1.528, N5 1.499
C3: C2 1.527, H14 1.090, H15 1.090, H16 1.084
C4: C2 1.528, H17 1.086, H18 1.089, H19 1.089
N5: C2 1.499, C6 1.422, C8 1.370
C6: N5 1.422, F7 1.396, H20 1.081, H21 1.082
F7: C6 1.396
C8: N5 1.370, O9 1.209, O10 1.356
O9: C8 1.209
O10: C8 1.356, H22 0.963

Double bond: C8=O9

SMILES: CC(C)(C)N(CF)C(=O)O